## Calculated proton affinities (isolated molecules, 298.15 K, machine-learned potential, ±2 kJ/mol)

### CN(C)CC=CC(=O)CF

ion formed	atom	proton affinity (kJ/mol)
C[NH+](C)CC=CC(=O)CF	N	977.1

### NC(B(O)O)C(=O)O

ion formed	atom	proton affinity (kJ/mol)
[NH3+]C(B(O)O)C(=O)O	N	906.3

### COC(C)(C)c1ccncn1

ion formed	atom	proton affinity (kJ/mol)
COC(C)(C)c1ccnc[nH+]1	N	938.1
COC(C)(C)c1cc[nH+]cn1	N	921.8

### FC(F)(F)Oc1ccccn1 (2-trifluoromethoxypyridine)

ion formed	atom	proton affinity (kJ/mol)
FC(F)(F)Oc1cccc[nH+]1	N	889.2
FC(F)(F)[OH+]c1ccccn1	O	697.7

### O=C1CC(c2ccco2)CO1

ion formed	atom	proton affinity (kJ/mol)
[OH+]=C1CC(c2ccco2)CO1	O	849.0

### Nc1ccnc(Cl)c1

ion formed	atom	proton affinity (kJ/mol)
Nc1cc[nH+]c(Cl)c1	N	954.1
[NH3+]c1ccnc(Cl)c1	N	819.5